Conformers, calculated (gas phase, atoms numbered as in the SMILES, hydrogens last, machine-learned potential, ±0.004 eV)

C[C@]1(CCO)CC[C@H]([Si](C)(C)C)CC[C@@H]2[C@@H](Cl)SC[C@@H]21:

{"conformer": "1", "shape": "C1-C2-C3-C4 77°; C2-C3-C4-O5 -65°; C3-C4-O5-H28 -171°; C7-C8-Si9-C10 -176°", "energy_above_the_lowest_ev": 0.000}
{"conformer": "2", "shape": "C1-C2-C3-C4 76°; C2-C3-C4-O5 -63°; C3-C4-O5-H28 -64°; C7-C8-Si9-C10 -176°", "energy_above_the_lowest_ev": 0.011}
{"conformer": "3", "shape": "C1-C2-C3-C4 -168°; C2-C3-C4-O5 85°; C3-C4-O5-H28 178°; C7-C8-Si9-C10 -56°", "energy_above_the_lowest_ev": 0.029}
{"conformer": "4", "shape": "C1-C2-C3-C4 -45°; C2-C3-C4-O5 -178°; C3-C4-O5-H28 59°; C7-C8-Si9-C10 -57°", "energy_above_the_lowest_ev": 0.036}
{"conformer": "5", "shape": "C1-C2-C3-C4 66°; C2-C3-C4-O5 75°; C3-C4-O5-H28 63°; C7-C8-Si9-C10 -58°", "energy_above_the_lowest_ev": 0.037}

C[C@]1(CCO)CC[C@H]1F:

{"conformer": "1", "shape": "C1-C2-C3-C4 54°; C2-C3-C4-O5 50°; C3-C4-O5-H17 45°", "energy_above_the_lowest_ev": 0.000}
{"conformer": "2", "shape": "C1-C2-C3-C4 -49°; C2-C3-C4-O5 -58°; C3-C4-O5-H17 -176°", "energy_above_the_lowest_ev": 0.026}
{"conformer": "3", "shape": "C1-C2-C3-C4 53°; C2-C3-C4-O5 81°; C3-C4-O5-H17 -43°", "energy_above_the_lowest_ev": 0.028}
{"conformer": "4", "shape": "C1-C2-C3-C4 54°; C2-C3-C4-O5 180°; C3-C4-O5-H17 -176°", "energy_above_the_lowest_ev": 0.043}
{"conformer": "5", "shape": "C1-C2-C3-C4 -59°; C2-C3-C4-O5 -173°; C3-C4-O5-H17 -59°", "energy_above_the_lowest_ev": 0.044}

C[C@]1(CCO)CC[C@@H]1F:

{"conformer": "1", "shape": "C1-C2-C3-C4 -55°; C2-C3-C4-O5 -58°; C3-C4-O5-H17 -177°", "energy_above_the_lowest_ev": 0.000}
{"conformer": "2", "shape": "C1-C2-C3-C4 -53°; C2-C3-C4-O5 -54°; C3-C4-O5-H17 -62°", "energy_above_the_lowest_ev": 0.019}
{"conformer": "3", "shape": "C1-C2-C3-C4 -63°; C2-C3-C4-O5 -172°; C3-C4-O5-H17 -178°", "energy_above_the_lowest_ev": 0.023}
{"conformer": "4", "shape": "C1-C2-C3-C4 -63°; C2-C3-C4-O5 -176°; C3-C4-O5-H17 59°", "energy_above_the_lowest_ev": 0.030}
{"conformer": "5", "shape": "C1-C2-C3-C4 62°; C2-C3-C4-O5 -81°; C3-C4-O5-H17 176°", "energy_above_the_lowest_ev": 0.039}

C[C@]1(CCO)CCCCC[C@H]1CO:

{"conformer": "1", "shape": "C1-C2-C3-C4 -76°; C2-C3-C4-O5 65°; C3-C4-O5-H21 175°; C10-C11-C12-O13 -71°; C11-C12-O13-H35 62°", "energy_above_the_lowest_ev": 0.000}
{"conformer": "2", "shape": "C1-C2-C3-C4 177°; C2-C3-C4-O5 -180°; C3-C4-O5-H21 -58°; C10-C11-C12-O13 -69°; C11-C12-O13-H35 68°", "energy_above_the_lowest_ev": 0.007}
{"conformer": "3", "shape": "C1-C2-C3-C4 -177°; C2-C3-C4-O5 178°; C3-C4-O5-H21 174°; C10-C11-C12-O13 51°; C11-C12-O13-H35 179°", "energy_above_the_lowest_ev": 0.040}
{"conformer": "4", "shape": "C1-C2-C3-C4 37°; C2-C3-C4-O5 -177°; C3-C4-O5-H21 -62°; C10-C11-C12-O13 -68°; C11-C12-O13-H35 63°", "energy_above_the_lowest_ev": 0.053}
{"conformer": "5", "shape": "C1-C2-C3-C4 38°; C2-C3-C4-O5 -84°; C3-C4-O5-H21 177°; C10-C11-C12-O13 57°; C11-C12-O13-H35 -64°", "energy_above_the_lowest_ev": 0.059}